Enthalpies of isomers of C7H12N2O (computed, isolated molecules, 298.15 K, machine-learned potential, ±0.8 kJ/mol)

isomer: enthalpy above the lowest of these (kJ/mol)
N[C@@H]1NC(=O)[C@@H]1C1CCC1: 2
N[C@@H]1NC(=O)[C@H]1C1CCC1: 0